**Enthalpies of isomers (computed, gas phase, 298.15 K, machine-learned potential, ±0.2 kcal/mol)**

C9H17O2P

isomer: relative enthalpy (kcal/mol)
- C=CO[C@@H](/C=C/P(C)C)CCO: 0.4
- C=CO[C@@H](/C=C\P(C)C)CCO: 0.0

C7H12F3O4P

- O=P(O)(O)O[C@@H]1CCC[C@@H](C(F)(F)F)C1: 0.2
- O=P(O)(O)O[C@@H]1CCC[C@H](C(F)(F)F)C1: 0.0

C4H7NO5S

- CS(=O)(=O)C/C(=N/O)C(=O)O: 1.3
- CS(=O)(=O)C/C(=N\O)C(=O)O: 0.0